## Calculated electron affinities of radicals (gas phase, 298.15 K, from a machine-learned potential, ±2 kJ/mol)

| radical | anion | electron affinity (kJ/mol) |
| --- | --- | --- |
| [NH]C(O)(CF)c1ccc(N)cc1 | [NH-]C(O)(CF)c1ccc(N)cc1 | 175 |
| [NH]c1ccc(C(N)(O)CF)cc1 | [NH-]c1ccc(C(N)(O)CF)cc1 | 187 |
| [NH]c1ccc(C(N)(O)CO)cc1 | [NH-]c1ccc(C(N)(O)CO)cc1 | 188 |
| [NH]C(O)(CO)c1ccc(N)cc1 | [NH-]C(O)(CO)c1ccc(N)cc1 | 194 |
| Nc1ccc(C(N)([O])CF)cc1 | Nc1ccc(C(N)([O-])CF)cc1 | 250 |
| Nc1ccc(C(N)(O)C[O])cc1 | Nc1ccc(C(N)(O)C[O-])cc1 | 258 |
| Nc1ccc(C(N)([O])CO)cc1 | Nc1ccc(C(N)([O-])CO)cc1 | 266 |